Electron affinities of radicals (computed, isolated molecules, 298.15 K, from a machine-learned potential, ±2 kJ/mol):

radical: anion, electron affinity (kJ/mol)
CC(=O)[C]1CCC(c2ccccc2)C1: CC(=O)[C-]1CCC(c2ccccc2)C1, 149
CC(=O)CC1CC[C](C(C)=O)C1: CC(=O)CC1CC[C-](C(C)=O)C1, 150
CC(=O)NC1CC[C](C#N)C1: CC(=O)NC1CC[C-](C#N)C1, 156
CC(=O)CC1CCC([CH]C#N)C1: CC(=O)CC1CCC([CH-]C#N)C1, 159
CC(=O)[CH]C1CCCC1: CC(=O)[CH-]C1CCCC1, 167
CC(=O)C1CC[C](S(C)=O)C1: CC(=O)C1CC[C-](S(C)=O)C1, 169
CC(=O)[C]1CCC(S(C)=O)C1: CC(=O)[C-]1CCC(S(C)=O)C1, 175
CC(=O)C1CC[C](S(C)(=O)=O)C1: CC(=O)C1CC[C-](S(C)(=O)=O)C1, 179
CC(=O)NC1CC[C](C(=O)O)C1: CC(=O)NC1CC[C-](C(=O)O)C1, 181
[CH2]C(=O)CC1CCCC1: [CH2-]C(=O)CC1CCCC1, 181
CC(=O)[C]1CCC(S(C)(=O)=O)C1: CC(=O)[C-]1CCC(S(C)(=O)=O)C1, 189
[CH2]C(=O)NC1CCC(C#N)C1: [CH2-]C(=O)NC1CCC(C#N)C1, 189
[CH2]S(=O)C1CCC(C(C)=O)C1: [CH2-]S(=O)C1CCC(C(C)=O)C1, 190
[CH2]C(=O)C1CCC(c2ccccc2)C1: [CH2-]C(=O)C1CCC(c2ccccc2)C1, 193
[CH2]C(=O)CC1CCC(C(C)=O)C1: [CH2-]C(=O)CC1CCC(C(C)=O)C1, 196
CC(=O)[CH]C1CCC(CC#N)C1: CC(=O)[CH-]C1CCC(CC#N)C1, 201
[CH2]C(=O)CC1CCC(CC#N)C1: [CH2-]C(=O)CC1CCC(CC#N)C1, 202
CC(=O)[CH]C1CCC(C(C)=O)C1: CC(=O)[CH-]C1CCC(C(C)=O)C1, 203
[CH2]C(=O)NC1CCC(C(=O)O)C1: [CH2-]C(=O)NC1CCC(C(=O)O)C1, 215
[CH2]C(=O)C1CCC(S(C)=O)C1: [CH2-]C(=O)C1CCC(S(C)=O)C1, 216
[CH2]C(=O)C1CCC(CC(C)=O)C1: [CH2-]C(=O)C1CCC(CC(C)=O)C1, 219
[CH2]S(=O)(=O)C1CCC(C(C)=O)C1: [CH2-]S(=O)(=O)C1CCC(C(C)=O)C1, 233
[CH2]C(=O)C1CCC(S(C)(=O)=O)C1: [CH2-]C(=O)C1CCC(S(C)(=O)=O)C1, 238
CC(=O)[N]C1CCC(C#N)C1: CC(=O)[N-]C1CCC(C#N)C1, 305
CC(=O)[N]C1CCC(C(=O)O)C1: CC(=O)[N-]C1CCC(C(=O)O)C1, 333
CC(=O)NC1CCC(C([O])=O)C1: CC(=O)NC1CCC(C(=O)[O-])C1, 390